Conformers (computed, isolated molecules, atoms numbered as in the SMILES, hydrogens last, from a machine-learned potential, ±0.4 kJ/mol)

CC(=O)N/C=C\C(=O)OCC(C)C:

| conformer | shape | ΔE (kJ/mol) |
| --- | --- | --- |
| 1 | C1-C2-N4-C5 180°; C2-N4-C5-C6 180°; C5-C6-C7-O8 0°; C6-C7-O9-C10 -179°; C7-O9-C10-C11 178°; hydrogen bond N4-H···O8 1.95 Å | 0.00 |
| 2 | C1-C2-N4-C5 -178°; C2-N4-C5-C6 -180°; C5-C6-C7-O8 0°; C6-C7-O9-C10 -179°; C7-O9-C10-C11 84°; hydrogen bond N4-H···O8 1.96 Å | 0.17 |
| 3 | C1-C2-N4-C5 -180°; C2-N4-C5-C6 180°; C5-C6-C7-O8 0°; C6-C7-O9-C10 -180°; C7-O9-C10-C11 180°; hydrogen bond N4-H···O8 1.96 Å | 1.20 |
| 4 | C1-C2-N4-C5 -179°; C2-N4-C5-C6 -180°; C5-C6-C7-O8 0°; C6-C7-O9-C10 180°; C7-O9-C10-C11 180°; hydrogen bond N4-H···O8 1.96 Å | 1.42 |
| 5 | C1-C2-N4-C5 -179°; C2-N4-C5-C6 -179°; C5-C6-C7-O8 -1°; C6-C7-O9-C10 179°; C7-O9-C10-C11 -107°; hydrogen bond N4-H···O8 1.96 Å | 2.00 |

Cc1ncccc1[C@H](O)[C@@H]1CCc2cn(C(C)(C)C)nc2C1:

| conformer | shape | ΔE (kJ/mol) |
| --- | --- | --- |
| 1 | C6-C7-C8-O9 46°; C7-C8-O9-H30 55°; C7-C8-C10-C11 -59°; C14-N15-C16-C17 -118° | 0.00 |
| 2 | C6-C7-C8-O9 28°; C7-C8-O9-H30 178°; C7-C8-C10-C11 -174°; C14-N15-C16-C17 0° | 2.86 |
| 3 | C6-C7-C8-O9 22°; C7-C8-O9-H30 177°; C7-C8-C10-C11 -178°; C14-N15-C16-C17 -8° | 3.00 |
| 4 | C6-C7-C8-O9 -121°; C7-C8-O9-H30 52°; C7-C8-C10-C11 -54°; C14-N15-C16-C17 -114° | 4.46 |
| 5 | C6-C7-C8-O9 46°; C7-C8-O9-H30 56°; C7-C8-C10-C11 -59°; C14-N15-C16-C17 61° | 5.44 |

CCO[C@]1(C)NCCC[C@H]1NC:

| conformer | shape | ΔE (kJ/mol) |
| --- | --- | --- |
| 1 | C1-C2-O3-C4 167°; C2-O3-C4-C5 53°; C9-C10-N11-C12 -69°; O3 on C4 equatorial; C5 on C4 axial; N11 on C10 equatorial | 0.00 |
| 2 | C1-C2-O3-C4 -110°; C2-O3-C4-C5 58°; C9-C10-N11-C12 -70°; O3 on C4 equatorial; C5 on C4 axial; N11 on C10 equatorial | 4.97 |
| 3 | C1-C2-O3-C4 -166°; C2-O3-C4-C5 -169°; C9-C10-N11-C12 -69°; O3 on C4 equatorial; C5 on C4 axial; N11 on C10 equatorial | 9.98 |
| 4 | C1-C2-O3-C4 173°; C2-O3-C4-C5 166°; C9-C10-N11-C12 -73°; O3 on C4 equatorial; C5 on C4 axial; N11 on C10 equatorial | 13.74 |
| 5 | C1-C2-O3-C4 163°; C2-O3-C4-C5 52°; C9-C10-N11-C12 42°; O3 on C4 equatorial; C5 on C4 axial; N11 on C10 equatorial | 13.82 |

CCO[C@]1(C)NCCC[C@@H]1NC:

| conformer | shape | ΔE (kJ/mol) |
| --- | --- | --- |
| 1 | C1-C2-O3-C4 164°; C2-O3-C4-C5 56°; C9-C10-N11-C12 70°; O3 on C4 equatorial; C5 on C4 axial; N11 on C10 axial | 0.00 |
| 2 | C1-C2-O3-C4 167°; C2-O3-C4-C5 57°; C9-C10-N11-C12 138°; O3 on C4 axial; C5 on C4 equatorial; N11 on C10 equatorial | 4.70 |
| 3 | C1-C2-O3-C4 -172°; C2-O3-C4-C5 -56°; C9-C10-N11-C12 74°; O3 on C4 equatorial; C5 on C4 axial; N11 on C10 axial; hydrogen bond N11-H···O3 2.18 Å | 11.39 |
| 4 | C1-C2-O3-C4 74°; C2-O3-C4-C5 43°; C9-C10-N11-C12 69°; O3 on C4 equatorial; C5 on C4 axial; N11 on C10 axial | 11.67 |